Reaction energies (computed, isolated molecules, 298.15 K, machine-learned potential, ±3 kJ/mol):

reaction: type | heat of reaction (kJ/mol)
CN(C)c1c(F)cccc1[N+](=O)[O-] + chlorine, ClCl → CN(C)c1c(F)ccc(Cl)c1[N+](=O)[O-] + hydrogen chloride, Cl: chlorination of the aromatic ring | -107.5
CN(C)c1c(F)cccc1[N+](=O)[O-] + chlorine, ClCl → CN(C)c1c([N+](=O)[O-])ccc(Cl)c1F + hydrogen chloride, Cl: chlorination of the aromatic ring | -112.4
CN(C)c1cccc(Br)c1Cl + chlorine, ClCl → CN(C)c1cc(Cl)cc(Br)c1Cl + hydrogen chloride, Cl: chlorination of the aromatic ring | -119.9
CN(C)c1cccc(Br)c1Cl + chlorine, ClCl → CN(C)c1ccc(Cl)c(Br)c1Cl + hydrogen chloride, Cl: chlorination of the aromatic ring | -110.6